Reaction enthalpies from bond strengths, computed (gas phase, 298.15 K, bond dissociation enthalpies in kcal/mol, machine-learned potential, ±0.5 kcal/mol)

COC(=O)BCCC(C)=O + N (ammonia) → CN (methylamine) + COC(=O)BCCC=O: ΔH 18.2 kcal/mol
  broken: C-C in COC(=O)BCCC(C)=O 84.5, N-H in N (ammonia) 107.2
  formed: C-N in CN (methylamine) 84.2, C-H in COC(=O)BCCC=O 89.3

CC(=O)Oc1ccc(C(F)(F)F)[nH]1 + ClCl (chlorine) → O=C(CCl)Oc1ccc(C(F)(F)F)[nH]1 + Cl (hydrogen chloride): ΔH -21.8 kcal/mol
  broken: C-H in CC(=O)Oc1ccc(C(F)(F)F)[nH]1 98.1, Cl-Cl in ClCl (chlorine) 57.8
  formed: C-Cl in O=C(CCl)Oc1ccc(C(F)(F)F)[nH]1 74.7, H-Cl in Cl (hydrogen chloride) 103.0

C#Cc1cscc1[N+](=O)[O-] + CCl (chloromethane) → Cc1cscc1[N+](=O)[O-] + C#CCl (chloroacetylene): ΔH 6.5 kcal/mol
  broken: C-C in C#Cc1cscc1[N+](=O)[O-] 141.2, C-Cl in CCl (chloromethane) 83.6
  formed: C-C in Cc1cscc1[N+](=O)[O-] 108.7, C-Cl in C#CCl (chloroacetylene) 109.6

C#CC1CCCCC1CC + ClCl (chlorine) → C#CC1CCCCC1C(C)Cl + Cl (hydrogen chloride): ΔH -31.8 kcal/mol
  broken: C-H in C#CC1CCCCC1CC 98.9, Cl-Cl in ClCl (chlorine) 57.8
  formed: C-Cl in C#CC1CCCCC1C(C)Cl 85.5, H-Cl in Cl (hydrogen chloride) 103.0